Electron affinities of radicals (calculated, isolated molecules, 298.15 K, ±2 kJ/mol):

radical: anion; electron affinity (kJ/mol)
CC(C)CNC(=O)[C](N)S: CC(C)CNC(=O)[C-](N)S; 118
CS[CH]C(=O)C=CCC(F)(F)F: CS[CH-]C(=O)C=CCC(F)(F)F; 210
CC(C)CNC(=O)C(N)[S]: CC(C)CNC(=O)C(N)[S-]; 266
CC(C)C[N]C(=O)C(N)S: CC(C)C[N-]C(=O)C(N)S; 299